## Tautomers, computed (isolated molecules, 298.15 K, from a machine-learned potential, ±2 kJ/mol)

tautomer A: tautomer B, ΔH (A to B) (kJ/mol), ΔG (A to B) (kJ/mol), B at equilibrium (%)
- CC(=O)OC(N)=C(O)OCS: CC(=O)OC(N)C(=O)OCS, -103, -103, >99
- C=C(O)OC(N)=C(O)OCS: CC(=O)OC(N)C(=O)OCS, -216, -218, >99
- C=C(O)OC(=N)C(O)OCS: CC(=O)OC(N)C(=O)OCS, -175, -176, >99
- C=C(O)OC(N)C(=O)OCS: CC(=O)OC(N)C(=O)OCS, -118, -118, >99
- CC(=O)OC(=N)C(O)OCS(C)(=O)=O: CC(=O)OC(N)C(=O)OCS(C)(=O)=O, -82, -78, >99
- C=C(O)OC(N)C(=O)OCS(C)(=O)=O: CC(=O)OC(N)C(=O)OCS(C)(=O)=O, -118, -118, >99
- C=C(O)OC(N)=C(O)OCS(C)(=O)=O: CC(=O)OC(N)C(=O)OCS(C)(=O)=O, -220, -221, >99
- C=C(O)OC(=N)C(O)OCS(C)(=O)=O: CC(=O)OC(N)C(=O)OCS(C)(=O)=O, -171, -172, >99
- C=C(O)OC(N)C(=O)OCc1ccccc1: CC(=O)OC(N)C(=O)OCc1ccccc1, -112, -117, >99
- CC(=O)OC(N)=C(O)OCc1ccccc1: CC(=O)OC(N)C(=O)OCc1ccccc1, -113, -112, >99
- CC(=O)OC(=N)C(O)OCc1ccccc1: CC(=O)OC(N)C(=O)OCc1ccccc1, -77, -77, >99
- C=C(O)OC(=N)C(O)OCc1ccccc1: CC(=O)OC(N)C(=O)OCc1ccccc1, -166, -172, >99
- CC(=O)OCOC(O)=C(C)N: CC(=O)OCOC(=O)C(C)N, -90, -92, >99
- CC(=N)C(O)OCOC(C)=O: CC(=O)OCOC(=O)C(C)N, -67, -75, >99
- C=C(O)OCOC(O)C(=C)N: CC(=O)OCOC(=O)C(C)N, -197, -202, >99
- C=C(O)OCOC(O)C(C)=N: CC(=O)OCOC(=O)C(C)N, -166, -170, >99
- CC(=O)OCOC(O)C(=N)Br: CC(=O)OCOC(=O)C(N)Br, -76, -78, >99
- C=C(O)OCOC(=O)C(N)Br: CC(=O)OCOC(=O)C(N)Br, -107, -112, >99
- CC(=O)OCOC(O)=C(N)Br: CC(=O)OCOC(=O)C(N)Br, -109, -110, >99
- C=C(O)OCOC(O)=C(N)Br: CC(=O)OCOC(=O)C(N)Br, -205, -210, >99
- C=C(O)OCOC(O)C(=N)C#N: CC(=O)OCOC(=O)C(N)C#N, -187, -188, >99
- CC(=O)OCOC(O)C(=N)C#N: CC(=O)OCOC(=O)C(N)C#N, -80, -83, >99
- C=C(O)OCOC(O)=C(N)C#N: CC(=O)OCOC(=O)C(N)C#N, -174, -177, >99
- CC(=O)OCOC(O)=C(N)C#N: CC(=O)OCOC(=O)C(N)C#N, -60, -62, >99
- C=C(O)OCOC(O)C(=N)C(=O)O: CC(=O)OCOC(=O)C(N)C(=O)O, -200, -202, >99
- CC(=O)OCOC(O)=C(N)C(=O)O: CC(=O)OCOC(=O)C(N)C(=O)O, -42, -43, >99
- CC(=O)OCOC(O)C(=N)C(=O)O: CC(=O)OCOC(=O)C(N)C(=O)O, -89, -88, >99
- C=C(O)OCOC(=O)C(N)C(=O)O: CC(=O)OCOC(=O)C(N)C(=O)O, -118, -119, >99
- C=C(O)OCOC(=O)C(N)C(C)(C)C: CC(=O)OCOC(=O)C(N)C(C)(C)C, -101, -106, >99
- CC(=O)OCOC(O)=C(N)C(C)(C)C: CC(=O)OCOC(=O)C(N)C(C)(C)C, -102, -103, >99
- C=C(O)OCOC(O)=C(N)C(C)(C)C: CC(=O)OCOC(=O)C(N)C(C)(C)C, -205, -209, >99
- C=C(O)OCOC(O)C(=N)C(C)(C)C: CC(=O)OCOC(=O)C(N)C(C)(C)C, -176, -181, >99
- C=C(O)OCOC(=O)C(=N)C(C)O: CC(=O)OCOC(=O)C(N)C(C)=O, -140, -144, >99
- C=C(O)C(N)=C(O)OCOC(C)=O: CC(=O)OCOC(=O)C(N)C(C)=O, -124, -128, >99
- CC(=O)OCOC(=O)C(N)=C(C)O: CC(=O)OCOC(=O)C(N)C(C)=O, 5, 4, 15
- C=C(O)OCOC(O)C(=N)C(F)(F)F: CC(=O)OCOC(=O)C(N)C(F)(F)F, -194, -197, >99
- CC(=O)OCOC(O)=C(N)C(F)(F)F: CC(=O)OCOC(=O)C(N)C(F)(F)F, -88, -88, >99
- C=C(O)OCOC(O)=C(N)C(F)(F)F: CC(=O)OCOC(=O)C(N)C(F)(F)F, -209, -210, >99
- CC(=O)OCOC(O)C(=N)C(F)(F)F: CC(=O)OCOC(=O)C(N)C(F)(F)F, -95, -94, >99
- C=C(O)OCOC(=O)C(=N)C(N)O: CC(=O)OCOC(=O)C(N)C(N)=O, -201, -205, >99
- CC(=O)OCOC(=O)C(=N)C(N)O: CC(=O)OCOC(=O)C(N)C(N)=O, -103, -99, >99
- C=C(O)OCOC(O)=C(N)C(=N)O: CC(=O)OCOC(=O)C(N)C(N)=O, -231, -233, >99
- C=C(O)OCOC(O)=C(N)C(N)=O: CC(=O)OCOC(=O)C(N)C(N)=O, -151, -152, >99
- C=C(O)OCOC(O)C(=N)CO: CC(=O)OCOC(=O)C(N)CO, -190, -192, >99
- CC(=O)OCOC(O)C(N)C=O: CC(=O)OCOC(=O)C(N)CO, -52, -53, >99
- CC(=O)OCOC(O)C(N)=CO: CC(=O)OCOC(=O)C(N)CO, -73, -74, >99
- C=C(O)OCOC(=O)C(N)CO: CC(=O)OCOC(=O)C(N)CO, -106, -108, >99